Heats of reaction, computed (isolated molecules, 298.15 K, ±3 kJ/mol)

reaction	heat of reaction (kJ/mol)
O=C(OCCCO)OC[N+](=O)[O-] → O=CCCOC(=O)OC[N+](=O)[O-] + hydrogen, [H][H]	74.0
O=C(OCCCO)OC[N+](=O)[O-] + water, O → O=C(O)OCCCO + O=[N+]([O-])CO	-5.9